# Conformers, computed (gas phase, atoms numbered as in the SMILES, hydrogens last, ±0.004 eV)

## NN[C@@H]1OCSC[C@@H]1CN[C@@H]1CC[C@@H](C=O)C[C@H](F)C1

conformer	shape	ΔE (eV)
1	H21-N1-N2-C3 33°; N1-N2-C3-O4 -52°; C7-C8-C9-N10 168°; C8-C9-N10-C11 175°; C9-N10-C11-C12 -170°; N2 on C3 equatorial; C9 on C8 axial; hydrogen bond N2-H···N10 2.14 Å	0.000
2	H21-N1-N2-C3 83°; N1-N2-C3-O4 -68°; C7-C8-C9-N10 69°; C8-C9-N10-C11 -173°; C9-N10-C11-C12 -63°; N2 on C3 axial; C9 on C8 equatorial	0.019
3	H21-N1-N2-C3 147°; N1-N2-C3-O4 180°; C7-C8-C9-N10 156°; C8-C9-N10-C11 178°; C9-N10-C11-C12 -81°; N2 on C3 equatorial; C9 on C8 axial	0.028
4	H21-N1-N2-C3 82°; N1-N2-C3-O4 -71°; C7-C8-C9-N10 52°; C8-C9-N10-C11 107°; C9-N10-C11-C12 -70°; N2 on C3 equatorial; C9 on C8 axial	0.106
5	H21-N1-N2-C3 33°; N1-N2-C3-O4 -59°; C7-C8-C9-N10 56°; C8-C9-N10-C11 112°; C9-N10-C11-C12 -69°	0.128

## C[C@@H]1CC[C@@H]2CCCCC[C@H]2C1

conformer	shape	ΔE (eV)
1	C1 on C2 axial; C6 on C5 equatorial; C10 on C11 equatorial	0.000
2	C1 on C2 axial; C6 on C5 equatorial; C10 on C11 equatorial	0.024
3	C1 on C2 axial; C6 on C5 equatorial; C10 on C11 equatorial	0.131
4	differs in other angles	0.138
5	differs in other angles	0.192

## C[C@@H]1CC[C@H]2CCCCC[C@@H]2C1

conformer	shape	ΔE (eV)
1	C1 on C2 equatorial; C6 on C5 equatorial; C10 on C11 equatorial	0.000
2	differs in other angles	0.214
3	differs in other angles	0.279
4	differs in other angles	0.317